## Reaction enthalpies from bond strengths (calculated, isolated molecules, 298.15 K, bond dissociation enthalpies in kJ/mol, from a machine-learned potential, ±2 kJ/mol)

Cc1cccc(NN)c1 + S -> NNc1cccc(S)c1 + C
Broken: C-C in Cc1cccc(NN)c1 430.7, S-H in S 380.5
Formed: C-S in NNc1cccc(S)c1 367.3, C-H in C 438.0
ΔH = 811.2 - 805.3 = 5.9 kJ/mol

Cc1ccccc1NN + CCl -> Cc1ccccc1N(C)N + Cl
Broken: N-H in Cc1ccccc1NN 316.3, C-Cl in CCl 349.7
Formed: N-C in Cc1ccccc1N(C)N 236.3, H-Cl in Cl 431.1
ΔH = 666.0 - 667.4 = -1.4 kJ/mol